# Computed isomers (gas phase, 298.15 K)

## C10H11NO3S (±0.7 kcal/mol)

{"isomer": "C/C(=C\\c1ccc([N+](=O)[O-])cc1)[S@@](C)=O", "enthalpy_above_the_lowest_of_these_kcal_per_mol": 104.5}
{"isomer": "COC(=O)c1cc(S)cc(NC(C)=O)c1", "enthalpy_above_the_lowest_of_these_kcal_per_mol": 0.0}
{"isomer": "CC(=O)N/C(O)=C\\C(=O)Cc1cccs1", "enthalpy_above_the_lowest_of_these_kcal_per_mol": 6.9}
{"isomer": "COc1c[nH]c2cc(S(C)(=O)=O)ccc12", "enthalpy_above_the_lowest_of_these_kcal_per_mol": 35.5}
{"isomer": "CC(=O)NC(=O)CCC(=O)c1cccs1", "enthalpy_above_the_lowest_of_these_kcal_per_mol": 0.9}

## C3H8N2O4S2 (±0.5 kcal/mol)

{"isomer": "CSCS(=O)(=O)NC[N+](=O)[O-]", "enthalpy_above_the_lowest_of_these_kcal_per_mol": 64.6}
{"isomer": "CSCNS(=O)(=O)C[N+](=O)[O-]", "enthalpy_above_the_lowest_of_these_kcal_per_mol": 69.8}
{"isomer": "C[S@@](=O)NC(=O)NS(C)(=O)=O", "enthalpy_above_the_lowest_of_these_kcal_per_mol": 0.0}

## C7H11NO4 (±0.2 kcal/mol)

{"isomer": "CC(=O)[C@@H]1CCC[C@@H]1O[N+](=O)[O-]", "enthalpy_above_the_lowest_of_these_kcal_per_mol": 2.4}
{"isomer": "CC(=O)[C@@H]1CCC[C@H]1O[N+](=O)[O-]", "enthalpy_above_the_lowest_of_these_kcal_per_mol": 0.0}

## C2H2BrNO3 (±0.17 kcal/mol)

{"isomer": "O=[N+]([O-])[C@@H]1O[C@@H]1Br", "enthalpy_above_the_lowest_of_these_kcal_per_mol": 2.0}
{"isomer": "O=[N+]([O-])[C@@H]1O[C@H]1Br", "enthalpy_above_the_lowest_of_these_kcal_per_mol": 0.0}

## C10H20N2O3S (±0.3 kcal/mol)

{"isomer": "CS(=O)(=O)[C@@H]1CCCN[C@@H]2[C@H]1CC[C@@H]2NO", "enthalpy_above_the_lowest_of_these_kcal_per_mol": 0.0}
{"isomer": "CS(=O)(=O)[C@@H]1CCCN[C@H]2[C@@H]1CC[C@@H]2NO", "enthalpy_above_the_lowest_of_these_kcal_per_mol": 1.8}
{"isomer": "CS(=O)(=O)[C@@H]1CCCN[C@H]2[C@H]1CC[C@@H]2NO", "enthalpy_above_the_lowest_of_these_kcal_per_mol": 0.3}
{"isomer": "CS(=O)(=O)[C@@H]1CCCN[C@H]2[C@@H]1CC[C@H]2NO", "enthalpy_above_the_lowest_of_these_kcal_per_mol": 1.0}

## C6H9F2NO (±0.2 kcal/mol)

{"isomer": "NC/C=C\\C(=O)CC(F)F", "enthalpy_above_the_lowest_of_these_kcal_per_mol": 1.9}
{"isomer": "NC/C=C/C(=O)CC(F)F", "enthalpy_above_the_lowest_of_these_kcal_per_mol": 0.0}

## C9H15NO2Si (±0.2 kcal/mol)

{"isomer": "Nc1ccc([C@@H](O)[C@H](O)C[SiH3])cc1", "enthalpy_above_the_lowest_of_these_kcal_per_mol": 0.0}
{"isomer": "Nc1ccc([C@@H](O)[C@@H](O)C[SiH3])cc1", "enthalpy_above_the_lowest_of_these_kcal_per_mol": 1.4}

## C11H13N3 (±0.2 kcal/mol)

{"isomer": "CN/C=C/c1ccc(CN)cc1C#N", "enthalpy_above_the_lowest_of_these_kcal_per_mol": 0.0}
{"isomer": "CN/C=C\\c1ccc(CN)cc1C#N", "enthalpy_above_the_lowest_of_these_kcal_per_mol": 2.2}